**Vibrations of CC(=O)[C@H]1O[C@H]1F, C4H5FO2 (calculated, gas phase, harmonic)**

Harmonic vibrations (cm^-1): 63, 128, 177, 227, 398, 474, 506, 550, 651, 774, 837, 931, 1014, 1033, 1090, 1151, 1163, 1277, 1279, 1374, 1405, 1452, 1474, 1482, 1774, 3058, 3133, 3169, 3174, 3191
Zero-point energy: 54.9 kcal/mol
Entropy at 298.15 K (vibrations below 60 cm^-1 counted as 60): 347.4 J/(mol K)
Rotational constants (GHz): 4.483, 2.059, 1.914